Computed conformers of C[C@@](F)(c1nonc1C(=O)O)[C@H](O)Nc1cnnc(C(=O)O)c1 (gas phase, atoms numbered as in the SMILES, hydrogens last, ±0.004 eV):

| conformer | shape | energy above the lowest (eV) |
| --- | --- | --- |
| 1 | C1-C2-C4-N5 11°; N7-C8-C9-O10 150°; C8-C9-O11-H27 177°; C1-C2-C12-O13 49°; C2-C12-O13-H29 149°; hydrogen bond O22-H···N18 1.97 Å | 0.000 |
| 2 | C1-C2-C4-N5 96°; N7-C8-C9-O10 48°; C8-C9-O11-H27 -179°; C1-C2-C12-O13 -63°; C2-C12-O13-H29 -67°; hydrogen bond O13-H···N5 2.11 Å; hydrogen bond O22-H···N18 1.97 Å | 0.003 |
| 3 | C1-C2-C4-N5 26°; N7-C8-C9-O10 168°; C8-C9-O11-H27 2°; C1-C2-C12-O13 -69°; C2-C12-O13-H29 83°; hydrogen bond O11-H···N7 2.12 Å; hydrogen bond N14-H···O10 1.89 Å; hydrogen bond O22-H···N18 1.96 Å | 0.028 |
| 4 | C1-C2-C4-N5 22°; N7-C8-C9-O10 166°; C8-C9-O11-H27 2°; C1-C2-C12-O13 -163°; C2-C12-O13-H29 -56°; hydrogen bond O11-H···N7 2.14 Å; hydrogen bond O13-H···O10 1.91 Å | 0.082 |
| 5 | C1-C2-C4-N5 -112°; N7-C8-C9-O10 177°; C8-C9-O11-H27 -180°; C1-C2-C12-O13 -170°; C2-C12-O13-H29 -60° | 0.119 |